## Geometry and vibrations (calculated, gas phase, Å, at the energy minimum)

### Cn1cnc(C(N)=O)n1, C4H6N4O

Frequencies (harmonic, cm-1): 56, 99, 145, 178, 240, 269, 345, 404, 526, 595, 650, 651, 689, 741, 813, 864, 1014, 1049, 1084, 1106, 1159, 1221, 1301, 1338, 1366, 1453, 1460, 1488, 1507, 1536, 1557, 1619, 1784, 3071, 3158, 3167, 3265, 3604, 3751
Zero-point energy: 301 kJ/mol
Entropy at 298.15 K (vibrations below 60 cm^-1 counted as 60): 380.5 J/(mol K)
Rotational constants (GHz): 4.388, 1.121, 0.898

15
C4H6N4O
C 2.677 -0.502 -0.289
N 1.248 -0.286 -0.321
C 0.389 -0.425 -1.344
N -0.835 -0.130 -0.956
C -0.658 0.193 0.355
C -1.785 0.610 1.241
N -2.971 0.637 0.588
O -1.635 0.889 2.411
N 0.592 0.112 0.783
H 3.176 0.417 0.005
H 3.002 -0.796 -1.282
H 2.912 -1.287 0.424
H 0.694 -0.737 -2.327
H -3.014 0.396 -0.385
H -3.792 0.909 1.095

### COc1nnoc1S(=O)(=O)c1cc(N)nnc1NC(C)(C)C, C11H16N6O4S

Frequencies (harmonic, cm-1): 23, 32, 48, 55, 62, 87, 109, 126, 136, 162, 166, 183, 216, 218, 240, 256, 257, 276, 282, 306, 312, 318, 338, 342, 362, 378, 398, 404, 439, 452, 480, 513, 529, 562, 565, 588, 626, 635, 667, 678, 702, 720, 733, 770, 779, 788, 856, 925, 936, 939, 946, 967, 989, 1002, 1039, 1057, 1064, 1074, 1120, 1135, 1178, 1184, 1192, 1214, 1228, 1242, 1256, 1269, 1289, 1354, 1371, 1386, 1398, 1400, 1408, 1416, 1426, 1478, 1484, 1486, 1491, 1497, 1500, 1501, 1509, 1512, 1532, 1538, 1605, 1637, 1661, 1668, 3032, 3035, 3040, 3059, 3106, 3110, 3111, 3129, 3143, 3146, 3154, 3185, 3203, 3563, 3570, 3675
Zero-point energy: 765 kJ/mol
Entropy at 298.15 K (vibrations below 60 cm^-1 counted as 60): 639.4 J/(mol K)
Rotational constants (GHz): 0.324, 0.257, 0.181

38
C11H16N6O4S
C 3.423 0.244 2.344
O 2.741 0.685 1.161
C 1.903 1.690 1.334
N 1.666 2.294 2.543
N 0.813 3.219 2.404
O 0.431 3.286 1.063
C 1.122 2.330 0.416
S 0.868 2.105 -1.297
O 0.773 3.390 -1.904
O 1.854 1.154 -1.707
C -0.716 1.352 -1.340
C -1.763 2.082 -1.830
C -3.034 1.483 -1.798
N -4.140 2.114 -2.342
N -3.222 0.276 -1.290
N -2.195 -0.449 -0.839
C -0.954 0.035 -0.851
N 0.063 -0.719 -0.337
C -0.055 -2.121 0.098
C -0.531 -3.027 -1.037
C -0.981 -2.228 1.306
C 1.354 -2.529 0.514
H 2.708 -0.106 3.085
H 4.017 1.052 2.762
H 4.060 -0.568 2.015
H -1.602 3.080 -2.214
H -4.151 3.116 -2.255
H -5.005 1.684 -2.055
H 0.977 -0.468 -0.684
H 0.144 -2.951 -1.890
H -0.541 -4.063 -0.699
H -1.534 -2.755 -1.354
H -0.969 -3.252 1.680
H -0.637 -1.567 2.102
H -2.000 -1.963 1.043
H 1.707 -1.904 1.334
H 1.356 -3.567 0.840
H 2.052 -2.432 -0.321

### CO[C@H](Cl)Cc1ccc(F)cc1, C9H10ClFO

Frequencies (harmonic, cm-1): 30, 55, 60, 113, 167, 207, 223, 252, 320, 360, 422, 423, 426, 489, 513, 552, 645, 705, 735, 799, 830, 848, 865, 874, 958, 978, 1027, 1036, 1077, 1114, 1174, 1178, 1185, 1202, 1230, 1241, 1266, 1292, 1321, 1340, 1352, 1403, 1450, 1480, 1484, 1499, 1517, 1554, 1644, 1660, 3026, 3051, 3070, 3102, 3127, 3162, 3178, 3197, 3216, 3218
Zero-point energy: 454 kJ/mol
Entropy at 298.15 K (vibrations below 60 cm^-1 counted as 60): 450.8 J/(mol K)
Rotational constants (GHz): 1.969, 0.359, 0.328

22
C9H10ClFO
C -0.430 0.185 -3.179
O -0.559 -0.558 -1.977
C 0.631 -1.031 -1.485
Cl 1.277 -2.384 -2.526
C 0.415 -1.555 -0.080
C 0.103 -0.440 0.882
C 1.117 0.129 1.650
C 0.856 1.178 2.525
C -0.440 1.646 2.618
F -0.707 2.658 3.462
C -1.475 1.107 1.875
C -1.193 0.061 1.005
H -1.414 0.579 -3.407
H 0.274 1.009 -3.045
H -0.090 -0.457 -3.992
H 1.415 -0.272 -1.526
H 1.317 -2.079 0.231
H -0.398 -2.280 -0.122
H 2.126 -0.255 1.571
H 1.633 1.623 3.129
H -2.474 1.502 1.983
H -1.986 -0.367 0.410

### CO[C@H]1C[C@@H](C#N)CN1, C6H10N2O

Frequencies (harmonic, cm-1): 29, 117, 164, 175, 200, 254, 318, 418, 472, 516, 540, 562, 709, 813, 854, 886, 978, 983, 1022, 1054, 1083, 1114, 1131, 1160, 1188, 1202, 1237, 1247, 1268, 1319, 1329, 1354, 1386, 1406, 1458, 1483, 1490, 1504, 1518, 1528, 2294, 2999, 3030, 3030, 3056, 3088, 3091, 3123, 3142, 3145, 3557
Zero-point energy: 425 kJ/mol
Entropy at 298.15 K (vibrations below 60 cm^-1 counted as 60): 386.0 J/(mol K)
Rotational constants (GHz): 2.792, 1.125, 0.940

19
C6H10N2O
C -2.255 1.323 0.077
O -1.532 0.209 -0.399
C -0.207 0.542 -0.801
C 0.730 0.689 0.408
C 1.501 -0.653 0.461
C 1.576 -1.226 1.801
N 1.624 -1.674 2.866
C 0.754 -1.546 -0.538
N 0.355 -0.555 -1.533
H -3.265 0.983 0.284
H -1.825 1.729 0.996
H -2.290 2.118 -0.674
H -0.251 1.443 -1.420
H 0.151 0.850 1.314
H 1.415 1.524 0.288
H 2.518 -0.503 0.102
H 1.398 -2.304 -0.975
H -0.095 -2.031 -0.047
H -0.302 -0.916 -2.210

### CO/C(CC(N)=O)=N/CC(C)(C)C, C9H18N2O2

Frequencies (harmonic, cm-1): 27, 40, 54, 76, 92, 111, 193, 214, 228, 242, 250, 272, 282, 296, 314, 341, 358, 381, 406, 424, 480, 513, 523, 563, 631, 666, 746, 768, 849, 901, 930, 939, 953, 955, 961, 966, 1046, 1055, 1080, 1106, 1128, 1184, 1185, 1226, 1232, 1254, 1285, 1296, 1322, 1333, 1375, 1383, 1401, 1402, 1429, 1474, 1481, 1485, 1489, 1493, 1496, 1500, 1509, 1513, 1514, 1527, 1628, 1745, 1774, 3009, 3022, 3023, 3029, 3055, 3060, 3086, 3096, 3100, 3100, 3103, 3106, 3121, 3136, 3166, 3174, 3591, 3733
Zero-point energy: 712 kJ/mol
Entropy at 298.15 K (vibrations below 60 cm^-1 counted as 60): 517.3 J/(mol K)
Rotational constants (GHz): 0.965, 0.590, 0.438

31
C9H18N2O2
C -1.659 -2.509 -1.409
O -1.881 -2.092 -0.062
C -0.861 -1.393 0.507
C -1.257 -0.967 1.896
C -2.020 0.351 1.893
N -3.119 0.364 1.100
O -1.669 1.302 2.563
N 0.197 -1.168 -0.141
C 1.259 -0.358 0.423
C 1.562 0.865 -0.453
C 0.327 1.758 -0.542
C 2.700 1.634 0.211
C 1.987 0.422 -1.849
H -2.562 -3.034 -1.702
H -1.483 -1.649 -2.051
H -0.795 -3.166 -1.465
H -1.898 -1.742 2.316
H -0.393 -0.838 2.536
H -3.316 -0.410 0.491
H -3.629 1.223 1.007
H 1.041 -0.003 1.435
H 2.158 -0.978 0.470
H 0.551 2.654 -1.122
H -0.006 2.068 0.451
H -0.497 1.237 -1.031
H 2.971 2.506 -0.386
H 3.588 1.007 0.312
H 2.412 1.982 1.204
H 2.210 1.290 -2.470
H 1.200 -0.156 -2.330
H 2.884 -0.199 -1.803

### CO/C(CC(N)=O)=N\CC(C)(C)C, C9H18N2O2

Frequencies (harmonic, cm-1): 24, 37, 50, 66, 105, 119, 136, 211, 216, 221, 266, 268, 286, 291, 330, 341, 373, 387, 407, 433, 461, 523, 532, 574, 629, 668, 733, 787, 854, 900, 921, 942, 951, 954, 961, 963, 1046, 1069, 1077, 1117, 1128, 1166, 1182, 1212, 1220, 1256, 1278, 1302, 1326, 1343, 1374, 1384, 1396, 1400, 1426, 1472, 1481, 1484, 1493, 1493, 1496, 1509, 1512, 1518, 1520, 1527, 1628, 1724, 1769, 2996, 3021, 3022, 3028, 3039, 3046, 3094, 3096, 3098, 3101, 3103, 3110, 3119, 3130, 3165, 3169, 3568, 3717
Zero-point energy: 711 kJ/mol
Entropy at 298.15 K (vibrations below 60 cm^-1 counted as 60): 520.5 J/(mol K)
Rotational constants (GHz): 1.345, 0.412, 0.356

31
C9H18N2O2
C -0.661 3.354 1.228
O -0.697 2.111 0.524
C 0.441 1.390 0.390
C 1.708 1.880 1.034
C 1.793 1.422 2.488
N 1.732 0.078 2.637
O 1.923 2.202 3.411
N 0.436 0.268 -0.201
C -0.834 -0.213 -0.726
C -0.692 -1.601 -1.350
C 0.281 -1.545 -2.523
C -2.069 -2.039 -1.841
C -0.184 -2.589 -0.304
H -1.697 3.654 1.335
H -0.126 4.108 0.653
H -0.206 3.247 2.211
H 2.532 1.436 0.481
H 1.807 2.960 1.024
H 1.469 -0.494 1.852
H 1.693 -0.296 3.567
H -1.215 0.487 -1.477
H -1.581 -0.247 0.075
H 0.395 -2.532 -2.973
H 1.259 -1.198 -2.193
H -0.082 -0.863 -3.294
H -2.780 -2.098 -1.016
H -2.462 -1.337 -2.578
H -2.013 -3.022 -2.310
H -0.854 -2.623 0.558
H -0.125 -3.594 -0.724
H 0.810 -2.306 0.040